**Conformers (computed, gas phase, atoms numbered as in the SMILES, hydrogens last, from a machine-learned potential, ±0.4 kJ/mol)**

C#CN1[C@@H](Br)NCC[C@]1(CC)C(F)(F)C(=O)O:

conformer  shape                                                                               ΔE (kJ/mol)
1          C8-C9-C10-C11 57°; C8-C9-C12-F13 173°; C9-C12-C15-O16 92°; C12-C15-O17-H30 -4°      0.0
2          C8-C9-C10-C11 -59°; C8-C9-C12-F13 167°; C9-C12-C15-O16 97°; C12-C15-O17-H30 180°    3.3
3          C8-C9-C10-C11 -62°; C8-C9-C12-F13 161°; C9-C12-C15-O16 -81°; C12-C15-O17-H30 -180°  7.8
4          C8-C9-C10-C11 59°; C8-C9-C12-F13 46°; C9-C12-C15-O16 74°; C12-C15-O17-H30 3°        13.4
5          C8-C9-C10-C11 -63°; C8-C9-C12-F13 -62°; C9-C12-C15-O16 -56°; C12-C15-O17-H30 178°   21.3

NCS(=O)(=O)NCF:

conformer  shape                                                                   ΔE (kJ/mol)
1          H9-N1-C2-S3 -57°; N1-C2-S3-O4 45°; C2-S3-N6-C7 82°; S3-N6-C7-F8 -88°    0.0
2          H9-N1-C2-S3 -54°; N1-C2-S3-O4 54°; C2-S3-N6-C7 -66°; S3-N6-C7-F8 79°    0.5
3          H9-N1-C2-S3 59°; N1-C2-S3-O4 67°; C2-S3-N6-C7 -74°; S3-N6-C7-F8 78°     2.7
4          H9-N1-C2-S3 -161°; N1-C2-S3-O4 -53°; C2-S3-N6-C7 78°; S3-N6-C7-F8 -74°  3.6